Computed reaction enthalpies from bond strengths (gas phase, 298.15 K, bond dissociation enthalpies in kcal/mol, machine-learned potential, ±0.4 kcal/mol):

C#CCC(O)CS + methane, C → CC#CCC(O)CS + hydrogen, [H][H]: ΔH 8.4 kcal/mol
  broken: C-H in C#CCC(O)CS 133.4, C-H in methane, C 104.7
  formed: C-C in CC#CCC(O)CS 125.6, H-H in hydrogen, [H][H] 104.1

C#CCC(O)C[N+](=O)[O-] + ammonia, N → NC[N+](=O)[O-] + (2-hydroxyethyl)acetylene, C#CCCO: ΔH 11.0 kcal/mol
  broken: C-C in C#CCC(O)C[N+](=O)[O-] 88.6, N-H in ammonia, N 107.2
  formed: C-N in NC[N+](=O)[O-] 89.0, C-H in (2-hydroxyethyl)acetylene, C#CCCO 95.8

C#CCC(O)O + water, O → hydrogen peroxide, OO + (2-hydroxyethyl)acetylene, C#CCCO: ΔH 72.7 kcal/mol
  broken: O-C in C#CCC(O)O 100.0, O-H in water, O 118.6
  formed: O-O in hydrogen peroxide, OO 50.1, C-H in (2-hydroxyethyl)acetylene, C#CCCO 95.8

C#CCC(O)S + ammonia, N → NS + (2-hydroxyethyl)acetylene, C#CCCO: ΔH 16.9 kcal/mol
  broken: S-C in C#CCC(O)S 72.1, N-H in ammonia, N 107.2
  formed: S-N in NS 66.6, C-H in (2-hydroxyethyl)acetylene, C#CCCO 95.8